# Deprotonation enthalpies, computed (isolated molecules, 298.15 K, ±0.5 kcal/mol)

## CC(C)c1nc2ccc(C3CC3)cc2[nH]1

| ion formed | atom | deprotonation enthalpy (kcal/mol) |
| --- | --- | --- |
| CC(C)c1nc2ccc(C3CC3)cc2[n-]1 | N | 340.9 |

## C=Cc1ccc(C(N)=O)cn1

| ion formed | atom | deprotonation enthalpy (kcal/mol) |
| --- | --- | --- |
| C=Cc1ccc(C([NH-])=O)cn1 | N | 349.0 |

## NC(Cc1ccco1)c1ccncc1

| ion formed | atom | deprotonation enthalpy (kcal/mol) |
| --- | --- | --- |
| [NH-]C(Cc1ccco1)c1ccncc1 | N | 379.6 |

## NC(=O)C1NC1Br

| ion formed | atom | deprotonation enthalpy (kcal/mol) |
| --- | --- | --- |
| [NH-]C(=O)C1NC1Br | N | 346.3 |
| NC(=O)[C-]1NC1Br | C | 369.5 |

## O=C1OCCC1[N+](=O)[O-]

| ion formed | atom | deprotonation enthalpy (kcal/mol) |
| --- | --- | --- |
| O=C1OCC[C-]1[N+](=O)[O-] | C | 333.4 |

## C#Cc1ccccc1C(C)C

| ion formed | atom | deprotonation enthalpy (kcal/mol) |
| --- | --- | --- |
| [C-]#Cc1ccccc1C(C)C | C | 369.6 |

## NCC1CCCCOC1

| ion formed | atom | deprotonation enthalpy (kcal/mol) |
| --- | --- | --- |
| [NH-]CC1CCCCOC1 | N | 391.7 |

## CC(=O)CC(=O)C(F)F

| ion formed | atom | deprotonation enthalpy (kcal/mol) |
| --- | --- | --- |
| CC(=O)[CH-]C(=O)C(F)F | C | 329.6 |
| [CH2-]C(=O)CC(=O)C(F)F | C | 351.8 |
| CC(=O)CC(=O)[C-](F)F | C | 357.4 |

## COC(=O)C(CC=O)C(=O)NCC1CC1

| ion formed | atom | deprotonation enthalpy (kcal/mol) |
| --- | --- | --- |
| COC(=O)[C-](CC=O)C(=O)NCC1CC1 | C | 341.7 |
| COC(=O)C([CH-]C=O)C(=O)NCC1CC1 | C | 344.9 |
| COC(=O)C(CC=O)C(=O)[N-]CC1CC1 | N | 348.4 |

## O=Cc1c[nH]c2cc(-c3ccccc3)ccc12

| ion formed | atom | deprotonation enthalpy (kcal/mol) |
| --- | --- | --- |
| O=Cc1c[n-]c2cc(-c3ccccc3)ccc12 | N | 331.6 |